A distorted molecule, calculated positions (nm) and forces (kJ/mol/nm, ±9). Atoms in the order of the SMILES, hydrogens last

C#Cc1ccc(C(C)(C)C)[nH]1

Energy above the relaxed shape: 776.4 kJ/mol

{"atoms": ["C", "C", "C", "C", "C", "C", "C", "C", "C", "C", "N", "H", "H", "H", "H", "H", "H", "H", "H", "H", "H", "H", "H", "H"],
 "positions": [[-0.3663, -0.1933, -0.21], [-0.27, -0.158, -0.1991], [-0.1393, -0.0891, -0.1551], [-0.0456, -0.0579, -0.2419], [0.0638, -0.005, -0.1598], [0.0175, -0.0006, -0.0366], [0.0754, 0.0456, 0.0763], [0.0008, 0.1431, 0.1481], [0.2197, 0.1011, 0.051], [0.0963, -0.069, 0.2001], [-0.112, -0.0515, -0.038], [-0.4718, -0.2479, -0.2216], [-0.0391, -0.1013, -0.3515], [0.1642, 0.0288, -0.19], [0.0557, 0.2114, 0.2493], [-0.1151, 0.1266, 0.1654], [-0.0084, 0.2481, 0.0659], [0.2163, 0.1902, -0.0291], [0.2837, 0.0091, 0.0066], [0.2705, 0.1527, 0.1604], [0.1512, -0.0101, 0.2842], [-0.0304, -0.0936, 0.2194], [0.1523, -0.149, 0.1615], [-0.15, -0.0734, 0.0526]],
 "forces": [[-29790.0, -12157.0, -3738.0], [28679.0, 11744.0, 5170.0], [-6386.0, -3886.0, -5535.0], [3886.0, -658.0, -3645.0], [751.0, 3.0, -3538.0], [-2646.0, -1649.0, -1964.0], [5489.0, -413.0, 6459.0], [-2983.0, 8306.0, 926.0], [1530.0, 797.0, 175.0], [-3413.0, 2719.0, -401.0], [1888.0, 1720.0, 6143.0], [3090.0, 1800.0, 269.0], [-251.0, 1355.0, 2428.0], [-867.0, -269.0, -4.0], [-1590.0, -2658.0, -2789.0], [2428.0, -38.0, 71.0], [138.0, -2645.0, 2100.0], [167.0, -1919.0, 1699.0], [-1002.0, 2318.0, 1159.0], [-1440.0, -1782.0, -3265.0], [-1342.0, -1362.0, -1212.0], [3957.0, 174.0, 201.0], [433.0, -1290.0, -145.0], [-729.0, -211.0, -562.0]]}